## Reaction enthalpies from bond strengths, calculated (gas phase, 298.15 K, bond dissociation enthalpies in kcal/mol, ±0.5 kcal/mol)

CCc1cc(CC)[nH]n1 + chlorine (ClCl) → CCc1cc(C(C)Cl)n[nH]1 + hydrogen chloride (Cl)
Broken: C-H in CCc1cc(CC)[nH]n1 89.4, Cl-Cl in chlorine (ClCl) 57.8
Formed: C-Cl in CCc1cc(C(C)Cl)n[nH]1 74.5, H-Cl in hydrogen chloride (Cl) 103.0
ΔH = 147.2 - 177.5 = -30.3 kcal/mol

CP(C)CC(=O)ON=Cc1ccccc1 + hydrogen fluoride (F) → fluorobenzene (Fc1ccccc1) + C=NOC(=O)CP(C)C
Broken: C-C in CP(C)CC(=O)ON=Cc1ccccc1 112.4, F-H in hydrogen fluoride (F) 136.3
Formed: C-F in fluorobenzene (Fc1ccccc1) 126.6, C-H in C=NOC(=O)CP(C)C 104.5
ΔH = 248.7 - 231.1 = 17.6 kcal/mol

CC(CCC=O)N(C)C + ammonia (N) → CN(C)N + CCCCC=O
Broken: N-C in CC(CCC=O)N(C)C 78.1, N-H in ammonia (N) 107.2
Formed: N-N in CN(C)N 62.4, C-H in CCCCC=O 98.6
ΔH = 185.3 - 161.0 = 24.3 kcal/mol